Distorted molecules: calculated positions (Å), displacements from the relaxed shape (Å), forces (eV/Å, ±0.009) and work on the way back, half of force times distance (eV); atoms in the order of the SMILES, hydrogens last

## ClC[C@H]1C[C@H]1/C=C/Br

16
positions, displacements, forces, work
Cl 1.667 2.025 1.313 -0.011 0.045 -0.047 0.731 -0.176 0.509 0.020
C 0.108 1.676 0.589 0.021 -0.020 0.009 -1.251 2.576 -1.654 0.046
C -0.577 0.491 1.084 -0.026 0.034 -0.027 0.372 -1.894 2.095 0.065
C -1.432 -0.334 0.159 0.054 -0.028 -0.051 -3.526 -0.740 2.134 0.139
C -0.155 -0.895 0.493 -0.008 -0.005 -0.065 2.300 -1.295 1.709 0.062
C 0.993 -1.001 -0.497 0.045 -0.008 -0.063 -0.379 -0.012 4.430 0.148
C 0.723 -1.068 -1.741 -0.024 -0.019 0.005 4.858 -0.099 -1.312 0.061
Br 2.210 -1.113 -2.937 0.046 0.049 0.043 -0.194 -0.118 -0.281 0.013
H 0.311 1.576 -0.522 0.034 -0.044 -0.035 -0.447 0.343 1.261 0.037
H -0.522 2.633 0.821 -0.008 0.055 0.041 1.026 -1.717 -0.774 0.067
H -0.759 0.478 2.220 0.032 -0.005 0.055 0.025 -0.028 -2.016 0.055
H -1.589 0.036 -0.806 0.035 -0.046 -0.017 -0.311 0.531 -1.241 0.007
H -2.382 -0.823 0.653 -0.016 -0.072 0.006 1.982 1.058 -1.227 0.058
H -0.138 -1.734 1.260 0.018 -0.047 -0.029 -0.074 1.202 -1.031 0.014
H 2.012 -1.090 -0.075 0.052 -0.066 -0.027 -0.761 0.213 -0.453 0.021
H -0.137 -1.030 -2.202 0.089 0.007 0.011 -4.349 0.157 -2.149 0.205

Sum of the work: 1.018 eV. Energy above the relaxed shape: 1.019 eV

## COO[C@H]1CCC[C@@H]1C

23
positions, displacements, forces, work
C 0.734 -2.661 2.137 -0.066 -0.017 0.087 4.405 0.570 -3.276 0.293
O 1.442 -1.621 1.272 -0.006 -0.016 -0.079 -1.733 -1.075 2.318 0.078
O 0.459 -0.519 1.368 0.002 0.015 0.077 0.786 -0.056 -2.038 0.078
C 0.573 0.094 0.002 -0.043 0.030 -0.006 3.545 -2.426 2.580 0.120
C 0.121 -0.789 -1.085 0.014 0.044 0.038 -1.303 -3.594 -0.617 0.100
C -1.349 -0.347 -1.304 -0.016 0.028 0.047 2.032 -0.571 -5.808 0.161
C -1.246 1.115 -1.247 -0.027 -0.023 -0.064 0.176 3.009 1.794 0.094
C -0.286 1.196 0.080 0.014 -0.108 0.047 -2.629 6.983 -1.878 0.440
C 0.431 2.628 0.130 -0.027 0.009 0.056 -0.421 -1.190 -2.055 0.057
H -0.053 -2.993 1.581 0.012 0.017 0.086 -2.342 -0.764 -1.218 0.073
H 1.496 -3.437 2.155 -0.050 -0.007 0.013 -0.081 -0.097 0.386 -0.005
H 0.493 -2.304 3.055 0.004 0.009 0.014 -0.560 1.231 2.516 -0.022
H 1.647 0.376 -0.091 -0.022 0.049 0.019 -0.620 -0.225 0.045 -0.002
H 0.198 -1.938 -0.901 -0.018 -0.052 -0.030 -0.055 2.019 0.273 0.056
H 0.731 -0.712 -1.986 0.033 -0.067 0.035 -0.194 0.626 -0.069 0.025
H -2.024 -0.706 -0.642 -0.041 0.078 -0.068 -1.822 -1.241 2.305 0.089
H -1.681 -0.672 -2.361 0.053 0.006 -0.045 0.285 0.169 1.577 0.027
H -2.235 1.664 -1.079 -0.059 0.025 -0.030 1.303 -0.763 -0.119 0.046
H -0.728 1.682 -2.102 0.011 0.113 -0.035 -0.584 -1.296 1.039 0.095
H -0.874 1.281 0.967 0.033 0.069 0.029 -0.721 -0.931 0.563 0.036
H 1.072 2.687 -0.760 -0.012 -0.041 0.054 -0.136 0.087 -0.057 0.003
H 1.120 2.652 0.928 0.018 -0.022 -0.024 0.444 0.317 1.311 0.015
H -0.242 3.508 0.072 -0.013 0.043 -0.033 0.227 -0.782 0.428 0.025

Sum of the work: 1.883 eV. Energy above the relaxed shape: 1.873 eV

## O[C@H]1C[C@@H]1C1CCC1

20
positions, displacements, forces, work
O -2.626 0.643 -1.717 0.008 -0.025 0.009 -1.013 1.429 0.042 0.022
C -1.807 -0.249 -1.130 -0.051 0.021 0.041 3.605 -0.746 -0.447 0.109
C -0.606 -0.723 -1.999 -0.014 0.024 -0.011 -1.031 -3.398 5.647 0.065
C -0.335 0.207 -0.936 0.056 -0.014 -0.095 -1.159 0.807 4.148 0.235
C 0.270 -0.165 0.449 -0.020 0.065 0.040 0.823 -3.487 -3.131 0.184
C 0.127 0.634 1.677 -0.004 0.022 -0.021 -0.741 1.796 1.351 -0.007
C 1.595 0.304 2.037 -0.006 0.022 0.000 0.626 0.617 -0.188 -0.005
C 1.836 -0.032 0.542 0.015 0.010 -0.001 -1.438 -1.269 1.244 0.018
H -3.124 0.149 -2.341 0.051 -0.070 0.036 -0.832 -0.213 -0.877 0.030
H -2.211 -0.994 -0.453 0.002 -0.023 0.028 -0.020 0.260 0.126 0.001
H -0.322 -1.756 -1.876 -0.067 0.009 -0.020 0.208 -0.108 0.095 0.008
H -0.551 -0.406 -2.893 -0.041 -0.054 0.097 0.174 2.316 -6.329 0.373
H -0.139 1.255 -1.099 0.069 0.008 0.035 -0.175 0.139 -0.681 0.017
H 0.035 -1.263 0.648 0.002 0.008 0.029 0.112 1.178 -0.155 -0.003
H 0.015 1.714 1.350 0.003 0.048 -0.098 0.115 -0.987 0.799 0.063
H -0.654 0.353 2.428 -0.011 0.029 0.022 0.526 0.421 -0.798 0.006
H 2.210 1.105 2.476 0.000 0.041 -0.008 -0.257 -0.297 -0.105 0.006
H 1.721 -0.596 2.622 0.050 0.021 -0.025 -0.285 -0.151 0.330 0.013
H 2.120 0.813 0.016 -0.022 -0.029 0.024 0.775 1.631 -1.099 0.045
H 2.450 -0.892 0.283 -0.015 -0.013 0.000 -0.013 0.061 0.028 0.000

Sum of the work: 1.180 eV. Energy above the relaxed shape: 1.118 eV

## C=C[C@H](OC/C=C\OC(F)(F)F)S(C)(=O)=O

27
positions, displacements, forces, work
C 2.181 -0.043 2.369 0.042 0.011 -0.001 -2.548 0.210 -3.134 0.051
C 1.984 -0.556 1.103 -0.037 0.024 -0.050 1.834 0.036 3.472 0.120
C 0.965 -0.190 0.148 -0.014 -0.029 -0.021 -0.162 2.019 -0.101 0.027
O 0.739 -1.153 -0.760 -0.019 0.052 -0.023 0.729 -1.906 -1.321 0.041
C -0.558 -1.257 -1.318 0.024 0.014 -0.070 -1.215 -1.626 2.902 0.128
C -1.534 -1.744 -0.183 -0.007 -0.015 0.002 -0.750 1.251 -0.452 0.007
C -2.587 -1.017 0.278 -0.044 -0.003 -0.005 1.958 -0.605 -1.017 0.040
O -2.867 0.221 -0.272 -0.067 -0.027 -0.049 0.338 1.160 -0.021 0.026
C -3.865 0.935 0.303 -0.034 0.030 -0.045 0.073 -1.338 1.217 0.049
F -4.975 0.150 0.209 0.006 -0.093 -0.005 -0.070 1.732 -0.358 0.080
F -3.955 2.158 -0.268 -0.013 0.082 -0.030 -0.221 -2.367 1.085 0.112
F -3.689 1.038 1.678 -0.049 -0.053 0.022 -0.009 0.671 -1.905 0.039
S 1.522 1.362 -0.742 0.040 0.021 -0.009 -2.821 0.390 -0.727 0.049
C 3.080 0.942 -1.403 0.029 0.037 0.010 1.723 -2.296 -0.493 0.020
O 1.718 2.392 0.257 0.058 0.009 0.021 -0.229 -0.316 -0.766 0.016
O 0.513 1.507 -1.844 -0.050 -0.017 -0.023 2.432 0.049 2.099 0.085
H 2.894 -0.383 3.042 -0.026 -0.004 0.001 1.337 -0.594 0.735 0.016
H 1.491 0.721 2.711 0.021 -0.002 -0.004 0.126 -0.004 0.128 -0.001
H 2.687 -1.295 0.797 -0.008 0.056 -0.005 0.302 -0.588 -0.457 0.017
H 0.062 0.110 0.650 0.001 -0.055 -0.022 -0.529 0.557 0.232 0.018
H -0.546 -2.042 -2.050 -0.015 -0.041 0.004 0.349 0.016 -0.544 0.004
H -0.864 -0.323 -1.664 0.011 -0.013 0.000 -0.570 1.288 -0.927 0.012
H -1.408 -2.726 0.276 -0.038 -0.021 0.022 0.195 0.340 -0.195 0.009
H -3.179 -1.329 1.098 0.038 0.028 0.044 -0.643 -0.181 0.493 0.004
H 3.407 1.745 -2.095 0.066 0.005 -0.048 -0.342 -0.591 0.371 0.022
H 3.867 0.795 -0.571 0.103 0.024 0.034 -1.476 0.430 -1.183 0.091
H 2.961 -0.103 -1.947 0.030 -0.104 0.056 0.189 2.265 0.865 0.091

Sum of the work: 1.171 eV. Energy above the relaxed shape: 1.205 eV

## OCC[C@H]1CC[C@H]1C(F)(F)F

22
positions, displacements, forces, work
O 0.422 0.853 2.851 -0.077 -0.018 -0.073 0.401 1.523 4.958 0.210
C 0.583 1.700 1.783 0.065 0.029 0.036 -5.796 -0.714 -2.219 0.239
C 0.809 0.820 0.598 -0.133 0.027 0.008 7.597 2.194 -0.327 0.477
C 0.025 -0.302 0.371 0.068 0.036 0.002 -4.648 -1.785 1.600 0.189
C -1.426 0.019 -0.026 0.051 0.024 0.078 0.093 -0.602 -3.832 0.154
C -1.440 -1.272 -1.056 0.002 -0.002 -0.065 0.287 0.299 4.405 0.143
C 0.071 -1.232 -0.752 -0.025 0.083 0.080 2.583 -3.947 -5.004 0.396
C 0.796 -0.760 -2.073 -0.024 0.027 -0.038 0.307 -1.291 0.989 0.040
F 2.128 -0.661 -1.895 0.000 -0.045 -0.095 -0.232 0.486 0.198 0.020
F 0.326 0.395 -2.512 -0.016 0.001 -0.050 0.021 0.592 -0.249 -0.006
F 0.679 -1.647 -3.097 -0.039 -0.012 -0.027 -0.518 0.280 0.671 0.001
H 0.284 1.481 3.689 0.045 0.059 0.026 0.422 -2.391 -2.672 0.096
H -0.492 2.103 1.622 -0.016 0.014 0.067 1.438 0.360 -0.011 0.009
H 1.227 2.501 1.855 0.008 -0.001 -0.003 1.778 1.401 0.357 -0.006
H 1.061 1.373 -0.329 0.047 -0.044 -0.027 -0.617 0.178 0.516 0.025
H 1.879 0.423 0.863 -0.057 0.028 0.070 -1.268 0.359 -0.569 -0.021
H -0.040 -0.884 1.278 0.054 0.057 0.003 0.113 -0.330 0.344 0.006
H -2.215 0.028 0.639 0.035 -0.018 -0.020 -1.373 0.281 1.607 0.043
H -1.445 0.867 -0.729 0.056 -0.037 -0.026 -0.085 0.115 0.700 0.014
H -1.920 -2.132 -0.528 -0.013 -0.004 -0.018 0.386 0.600 -0.608 -0.002
H -1.817 -1.176 -2.030 0.004 0.007 -0.024 -0.217 0.324 -1.200 -0.015
H 0.543 -2.306 -0.655 0.001 -0.023 -0.043 -0.670 2.066 0.345 0.032

Sum of the work: 2.043 eV. Energy above the relaxed shape: 2.038 eV